Relaxed molecules: calculated positions (Å); atoms in the order of the SMILES, hydrogens last

atom	x (Å)	y (Å)	z (Å)
N1	3.934	1.398	4.189
C2	3.425	1.103	3.191
C3	2.792	0.736	1.958
C4	2.121	-0.486	1.856
C5	1.508	-0.837	0.663
C6	1.554	0.025	-0.437
C7	0.853	-0.354	-1.718
N8	-0.591	-0.261	-1.614
C9	-1.332	-1.309	-1.205
O10	-0.880	-2.417	-0.962
C11	-2.833	-1.057	-1.114
C12	-3.229	0.304	-0.579
N13	-4.141	0.292	0.417
O14	-2.772	1.344	-1.028
C15	2.228	1.238	-0.325
C16	2.848	1.599	0.864
H17	2.089	-1.149	2.707
H18	0.986	-1.780	0.572
H19	1.091	-1.383	-1.983
H20	1.179	0.297	-2.527
H21	-1.056	0.637	-1.651
H22	-3.237	-1.127	-2.127
H23	-3.252	-1.871	-0.529
H24	-4.487	-0.561	0.808
H25	-4.440	1.171	0.800
H26	2.269	1.907	-1.173
H27	3.372	2.540	0.950

SMILES: N#Cc1ccc(CNC(=O)CC(N)=O)cc1


atom	x (Å)	y (Å)	z (Å)
C1	-1.535	-2.250	2.831
C2	-0.759	-1.634	1.931
C3	-1.316	-0.919	0.798
C4	-0.615	-0.246	-0.140
C5	-1.319	0.271	-1.357
O6	-0.796	0.172	-2.453
C7	-2.662	0.915	-1.241
C8	-3.048	1.522	-0.112
C9	-3.463	0.951	-2.505
C10	0.857	-0.081	-0.074
C11	1.695	-0.536	-1.095
C12	3.070	-0.370	-1.002
C13	3.592	0.264	0.114
N14	5.047	0.439	0.216
O15	5.479	1.021	1.200
O16	5.737	-0.010	-0.687
C17	2.790	0.738	1.139
C18	1.419	0.559	1.035
H19	-2.614	-2.227	2.748
H20	-1.111	-2.788	3.666
H21	0.318	-1.670	2.032
H22	-2.392	-0.979	0.682
H23	-3.986	2.058	-0.069
H24	-2.431	1.519	0.775
H25	-4.409	1.462	-2.347
H26	-3.659	-0.059	-2.865
H27	-2.905	1.459	-3.290
H28	1.268	-1.018	-1.961
H29	3.735	-0.723	-1.775
H30	3.237	1.231	1.987
H31	0.771	0.927	1.819

SMILES: C=C/C=C(/C(=O)C(=C)C)c1ccc([N+](=O)[O-])cc1


atom	x (Å)	y (Å)	z (Å)
C1	3.598	-0.742	-0.526
O2	2.418	-1.311	-1.059
C3	1.243	-0.931	-0.494
C4	0.093	-1.492	-1.052
C5	-1.152	-1.162	-0.545
C6	-1.283	-0.275	0.525
C7	-2.636	0.122	1.038
N8	-3.083	1.444	0.593
C9	-2.398	2.271	0.024
N10	-1.761	3.225	-0.417
C11	-0.128	0.274	1.071
C12	1.133	-0.044	0.572
H13	3.591	0.345	-0.624
H14	3.727	-1.010	0.524
H15	4.417	-1.152	-1.106
H16	0.200	-2.181	-1.877
H17	-2.039	-1.600	-0.986
H18	-2.647	0.138	2.129
H19	-3.389	-0.596	0.719
H20	-1.701	3.306	-1.422
H21	-0.206	0.969	1.898
H22	2.006	0.403	1.020

SMILES: COc1ccc(CN=C=N)cc1


atom	x (Å)	y (Å)	z (Å)
C1	4.423	1.236	1.345
C2	3.281	0.880	0.767
C3	2.123	1.805	0.603
O4	2.311	2.972	1.311
O5	0.962	1.074	1.095
C6	-0.205	1.689	0.872
O7	-0.305	2.785	0.371
C8	-1.373	0.830	1.293
C9	-1.593	-0.269	0.283
C10	-0.924	-1.486	0.403
C11	-1.097	-2.486	-0.544
C12	-1.947	-2.243	-1.612
N13	-2.138	-3.295	-2.617
O14	-1.541	-4.350	-2.454
O15	-2.883	-3.054	-3.555
C16	-2.624	-1.044	-1.762
C17	-2.439	-0.057	-0.805
H18	5.241	0.537	1.427
H19	4.555	2.230	1.744
H20	3.135	-0.112	0.362
H21	1.916	2.009	-0.450
H22	1.613	3.575	1.033
H23	-2.246	1.472	1.360
H24	-1.158	0.403	2.272
H25	-0.260	-1.651	1.241
H26	-0.593	-3.436	-0.467
H27	-3.275	-0.901	-2.611
H28	-2.957	0.888	-0.903

SMILES: C=C[C@H](O)OC(=O)Cc1ccc([N+](=O)[O-])cc1


atom	x (Å)	y (Å)	z (Å)
C1	-1.174	2.856	3.096
C2	-0.887	2.014	2.279
C3	-0.530	1.006	1.340
C4	-0.949	1.078	0.069
O5	-0.708	0.193	-0.925
C6	-0.083	-1.029	-0.585
C7	1.414	-0.937	-0.512
C8	2.106	0.157	-0.810
C9	-0.513	-1.991	-1.679
F10	-1.844	-2.210	-1.604
F11	0.104	-3.184	-1.485
H12	-1.432	3.597	3.811
H13	0.103	0.202	1.685
H14	-1.547	1.903	-0.288
H15	-0.497	-1.413	0.353
H16	1.915	-1.847	-0.210
H17	1.613	1.072	-1.109
H18	3.184	0.161	-0.748
H19	-0.274	-1.623	-2.676

SMILES: C#C/C=C/O[C@H](C=C)C(F)F


atom	x (Å)	y (Å)	z (Å)
C1	-1.028	2.599	-0.414
C2	-1.524	1.957	0.873
C3	-2.113	3.001	1.811
C4	-0.396	1.199	1.584
C5	0.143	0.095	0.790
C6	0.558	-0.807	0.103
C7	1.073	-1.902	-0.733
C8	0.230	-3.159	-0.502
C9	0.993	-1.492	-2.206
C10	2.530	-2.185	-0.358
H11	-1.840	3.113	-0.928
H12	-0.607	1.856	-1.089
H13	-0.252	3.336	-0.194
H14	-2.301	1.230	0.621
H15	-2.930	3.540	1.332
H16	-1.352	3.732	2.093
H17	-2.497	2.546	2.725
H18	-0.763	0.813	2.537
H19	0.409	1.903	1.819
H20	0.606	-3.975	-1.121
H21	-0.812	-2.978	-0.764
H22	0.273	-3.466	0.541
H23	-0.037	-1.282	-2.493
H24	1.373	-2.298	-2.836
H25	1.589	-0.600	-2.389
H26	2.920	-2.999	-0.971
H27	3.148	-1.303	-0.519
H28	2.610	-2.472	0.690

SMILES: CC(C)CC#CC(C)(C)C


atom	x (Å)	y (Å)	z (Å)
C1	-1.711	1.326	2.612
S2	-0.520	0.108	2.199
O3	-0.870	-1.131	2.807
O4	0.798	0.624	2.402
O5	-0.817	0.040	0.649
C6	0.133	-0.774	-0.114
C7	-0.591	-1.230	-1.369
C8	-0.357	-0.090	-2.355
C9	1.117	0.237	-2.125
C10	1.297	0.118	-0.601
S11	2.937	-0.546	-0.220
H12	-2.692	0.963	2.324
H13	-1.652	1.453	3.689
H14	-1.460	2.250	2.100
H15	0.461	-1.594	0.521
H16	-1.634	-1.464	-1.168
H17	-0.100	-2.135	-1.733
H18	-0.576	-0.363	-3.385
H19	-0.983	0.765	-2.093
H20	1.417	1.216	-2.490
H21	1.736	-0.510	-2.628
H22	1.205	1.090	-0.124
H23	2.863	-0.353	1.103

SMILES: CS(=O)(=O)O[C@H]1CCC[C@@H]1S


atom	x (Å)	y (Å)	z (Å)
N1	4.333	0.183	2.624
N2	3.322	0.159	2.113
N3	2.294	0.139	1.424
C4	1.085	0.068	2.148
C5	-0.122	0.008	1.570
C6	-0.496	-0.010	0.156
C7	-1.852	-0.178	-0.152
C8	-2.293	-0.217	-1.467
C9	-1.382	-0.085	-2.509
C10	-0.033	0.087	-2.218
C11	0.412	0.124	-0.903
H12	1.170	0.061	3.228
H13	-0.950	-0.050	2.265
H14	-2.565	-0.280	0.656
H15	-3.345	-0.349	-1.678
H16	-1.720	-0.114	-3.535
H17	0.682	0.194	-3.024
H18	1.462	0.259	-0.698

SMILES: [N-]=[N+]=N/C=C\c1ccccc1